Tautomers (computed, gas phase, 298.15 K, ±0.03 eV):

| tautomer A | tautomer B | ΔH (A to B) (eV) | ΔG (A to B) (eV) |
| --- | --- | --- | --- |
| CC(O)=Nc1cnc(S(C)(=O)=O)cn1 | CC(=O)Nc1cnc(S(C)(=O)=O)cn1 | -0.268 | -0.305 |
| CC(=O)N=c1cnc(S(C)(=O)=O)c[nH]1 | CC(=O)Nc1cnc(S(C)(=O)=O)cn1 | -0.385 | -0.416 |
| C=C(O)N=c1cnc(S(C)(=O)=O)c[nH]1 | CC(=O)Nc1cnc(S(C)(=O)=O)cn1 | -1.365 | -1.407 |
| C=C(O)Nc1cnc(S(C)(=O)=O)cn1 | CC(=O)Nc1cnc(S(C)(=O)=O)cn1 | -0.940 | -0.981 |